# Calculated electron affinities of radicals (isolated molecules, 298.15 K, machine-learned potential, ±0.02 eV)

radical	anion	electron affinity (eV)
[NH]S(=O)(=O)C1CCO1	[NH-]S(=O)(=O)C1CCO1	3.426
NS(=O)(=O)[C]1CCO1	NS(=O)(=O)[C-]1CCO1	1.593
[NH]S(=O)(=O)C1CCSC1	[NH-]S(=O)(=O)C1CCSC1	3.500
NS(=O)(=O)[C]1CCSC1	NS(=O)(=O)[C-]1CCSC1	2.203
[NH]S(=O)(=O)C1CNC1	[NH-]S(=O)(=O)C1CNC1	3.407
NS(=O)(=O)[C]1CNC1	NS(=O)(=O)[C-]1CNC1	1.973
NS(=O)(=O)C1C[N]C1	NS(=O)(=O)C1C[N-]C1	1.354